## Computed proton affinities (isolated molecules, 298.15 K, ±1.9 kJ/mol)

### Cc1ccc(CC(O)CO)cc1

ion formed,atom,proton affinity (kJ/mol)
Cc1ccc(CC([OH2+])CO)cc1,O,850.3
Cc1ccc(CC(O)C[OH2+])cc1,O,847.9

### FCc1cccnc1

ion formed,atom,proton affinity (kJ/mol)
FCc1ccc[nH+]c1,N,929.1

### C#CCOc1cccc(C(C)=O)c1

ion formed,atom,proton affinity (kJ/mol)
C#CCOc1cccc(C(C)=[OH+])c1,O,865.9
C#CC[OH+]c1cccc(C(C)=O)c1,O,780.2

### O=C(Oc1ccccc1)n1cnnn1

ion formed,atom,proton affinity (kJ/mol)
O=C(Oc1ccccc1)n1c[nH+]nn1,N,855.4
O=C(Oc1ccccc1)n1cn[nH+]n1,N,848.9
O=C(Oc1ccccc1)n1cnn[nH+]1,N,801.8
[OH+]=C(Oc1ccccc1)n1cnnn1,O,773.5
O=C([OH+]c1ccccc1)n1cnnn1,O,698.4

### CN(C)COCC=O

ion formed,atom,proton affinity (kJ/mol)
C[NH+](C)COCC=O,N,973.6

### OCC(O)(O)B(O)O

ion formed,atom,proton affinity (kJ/mol)
OB(O)C(O)(O)C[OH2+],O,823.2
OCC(O)(O)B(O)[OH2+],O,774.2

### C=C(C)C(C)=C=O

ion formed,atom,proton affinity (kJ/mol)
C=C(C)C(C)=C=[OH+],O,704.7